**Bond lengths and angles, computed (isolated molecules, atoms numbered as in the SMILES, hydrogens last)**

**CCc1ccnc(C(=O)O)n1**

{"bond": "C1-C2", "length_angstrom": 1.528}
{"bond": "C2-C3", "length_angstrom": 1.497}
{"bond": "C3:C4", "length_angstrom": 1.394}
{"bond": "C4:C5", "length_angstrom": 1.383}
{"bond": "C5:N6", "length_angstrom": 1.334}
{"bond": "N6:C7", "length_angstrom": 1.335}
{"bond": "C7-C8", "length_angstrom": 1.518}
{"bond": "C8=O9", "length_angstrom": 1.195}
{"bond": "C8-O10", "length_angstrom": 1.338}
{"bond": "C7:N11", "length_angstrom": 1.325}
{"bond": "N11:C3", "length_angstrom": 1.338}

{"angle": "C1-C2-C3", "value_degrees": 111.1}
{"angle": "C2-C3-C4", "value_degrees": 122.6}
{"angle": "C2-C3-N11", "value_degrees": 116.6}
{"angle": "C4-C3-N11", "value_degrees": 120.8}
{"angle": "C3-C4-C5", "value_degrees": 117.7}
{"angle": "C4-C5-N6", "value_degrees": 121.7}
{"angle": "C5-N6-C7", "value_degrees": 115.9}
{"angle": "N6-C7-C8", "value_degrees": 115.1}
{"angle": "N6-C7-N11", "value_degrees": 127.2}
{"angle": "C8-C7-N11", "value_degrees": 117.6}
{"angle": "C7-C8-O9", "value_degrees": 123.7}
{"angle": "C7-C8-O10", "value_degrees": 113.0}
{"angle": "O9-C8-O10", "value_degrees": 123.3}
{"angle": "C7-N11-C3", "value_degrees": 116.6}

**CCc1ccnc(CC#N)n1**

{"bond": "C1-C2", "length_angstrom": 1.528}
{"bond": "C2-C3", "length_angstrom": 1.498}
{"bond": "C3:C4", "length_angstrom": 1.391}
{"bond": "C4:C5", "length_angstrom": 1.385}
{"bond": "C5:N6", "length_angstrom": 1.334}
{"bond": "N6:C7", "length_angstrom": 1.332}
{"bond": "C7-C8", "length_angstrom": 1.510}
{"bond": "C8-C9", "length_angstrom": 1.464}
{"bond": "C9#N10", "length_angstrom": 1.156}
{"bond": "C7:N11", "length_angstrom": 1.330}
{"bond": "N11:C3", "length_angstrom": 1.339}

{"angle": "C1-C2-C3", "value_degrees": 110.9}
{"angle": "C2-C3-C4", "value_degrees": 122.7}
{"angle": "C2-C3-N11", "value_degrees": 116.7}
{"angle": "C4-C3-N11", "value_degrees": 120.6}
{"angle": "C3-C4-C5", "value_degrees": 117.5}
{"angle": "C4-C5-N6", "value_degrees": 122.5}
{"angle": "C5-N6-C7", "value_degrees": 115.4}
{"angle": "N6-C7-C8", "value_degrees": 116.4}
{"angle": "N6-C7-N11", "value_degrees": 127.2}
{"angle": "C8-C7-N11", "value_degrees": 116.4}
{"angle": "C7-C8-C9", "value_degrees": 110.7}
{"angle": "C8-C9-N10", "value_degrees": 179.5}
{"angle": "C7-N11-C3", "value_degrees": 116.9}

**CCc1ccnc(CC(C)=O)n1**

{"bond": "C1-C2", "length_angstrom": 1.527}
{"bond": "C2-C3", "length_angstrom": 1.498}
{"bond": "C3:C4", "length_angstrom": 1.391}
{"bond": "C4:C5", "length_angstrom": 1.384}
{"bond": "C5:N6", "length_angstrom": 1.334}
{"bond": "N6:C7", "length_angstrom": 1.335}
{"bond": "C7-C8", "length_angstrom": 1.494}
{"bond": "C8-C9", "length_angstrom": 1.521}
{"bond": "C9-C10", "length_angstrom": 1.506}
{"bond": "C9=O11", "length_angstrom": 1.208}
{"bond": "C7:N12", "length_angstrom": 1.334}
{"bond": "N12:C3", "length_angstrom": 1.337}

{"angle": "C1-C2-C3", "value_degrees": 111.0}
{"angle": "C2-C3-C4", "value_degrees": 122.5}
{"angle": "C2-C3-N12", "value_degrees": 116.7}
{"angle": "C4-C3-N12", "value_degrees": 120.8}
{"angle": "C3-C4-C5", "value_degrees": 117.3}
{"angle": "C4-C5-N6", "value_degrees": 122.6}
{"angle": "C5-N6-C7", "value_degrees": 115.7}
{"angle": "N6-C7-C8", "value_degrees": 117.0}
{"angle": "N6-C7-N12", "value_degrees": 126.6}
{"angle": "C8-C7-N12", "value_degrees": 116.4}
{"angle": "C7-C8-C9", "value_degrees": 111.7}
{"angle": "C8-C9-C10", "value_degrees": 115.6}
{"angle": "C8-C9-O11", "value_degrees": 122.1}
{"angle": "C10-C9-O11", "value_degrees": 122.3}